A distorted molecule: calculated forces (eV/Å, ±0.009) and positions (Å); atoms in the order of the SMILES, hydrogens last

# C=CCCC(=O)/C=C\S

Energy above the relaxed shape: 4.37 eV

{"atoms": ["C", "C", "C", "C", "C", "O", "C", "C", "S", "H", "H", "H", "H", "H", "H", "H", "H", "H", "H"],
 "forces": [[15.0, 2.87, 2.24], [3.73, 0.62, 2.79], [-5.17, 1.44, -2.58], [1.71, -2.36, 2.2], [-4.74, 6.4, -5.46], [4.13, -3.99, 2.24], [2.69, -3.25, 4.06], [0.54, 2.1, -3.27], [-2.73, -2.94, 1.7], [-0.9, 0.17, -0.7], [-13.54, -3.09, -2.21], [-3.19, -0.68, -1.05], [-0.77, 0.54, 0.61], [3.27, -0.94, 0.3], [0.31, -0.11, -0.01], [0.19, 0.21, -0.2], [-2.17, 1.61, -0.97], [0.31, -1.42, 1.65], [1.33, 2.85, -1.34]],
 "positions": [[-1.8, -1.07, 2.74], [-0.87, -1.08, 1.76], [-1.0, -1.37, 0.35], [-0.92, -0.06, -0.58], [0.59, 0.2, -0.7], [1.46, -0.52, -0.48], [0.79, 1.5, -1.65], [1.98, 2.13, -1.68], [3.68, 1.62, -1.45], [-1.37, -0.95, 3.76], [-2.63, -1.27, 2.59], [0.31, -0.84, 2.14], [-0.37, -2.17, -0.1], [-2.26, -1.48, 0.21], [-1.5, 0.77, -0.17], [-1.31, -0.34, -1.56], [-0.1, 1.97, -1.8], [1.94, 3.08, -2.36], [3.13, 0.24, -0.81]]}